**Computed isomers (isolated molecules, 298.15 K, ±1.3 kJ/mol)**

C19H27N3O:

isomer	relative enthalpy (kJ/mol)
C#C[C@H]1C[C@@H]2CCC[C@H](CNc3ncccc3CN)[C@H]2CCO1	0.0
C#C[C@H]1C[C@H]2CCC[C@@H](CNc3ncccc3CN)[C@@H]2CCO1	8.8
C#C[C@H]1C[C@@H]2CCC[C@H](CNc3ncccc3CN)[C@@H]2CCO1	12.0
C#C[C@H]1C[C@H]2CCC[C@H](CNc3ncccc3CN)[C@H]2CCO1	22.9

C9H15BNO8PS:

isomer	relative enthalpy (kJ/mol)
C[P@](CO)OC(=O)O[C@H](CCO)c1cnc(SB(O)O)o1	0.0
C[P@](CO)OC(=O)O[C@@H](CCO)c1cnc(SB(O)O)o1	4.4